## Geometry and vibrations (computed, gas phase, Å, at the energy minimum)

### N#CCC(=O)OC(=O)Cc1ccc(F)cc1, C11H8FNO3

24
N#CCC(=O)OC(=O)Cc1ccc(F)cc1
O -3.088 3.283 -1.370
C 1.931 0.112 1.697
H 2.051 1.124 2.062
C -2.242 -0.042 -2.281
C 0.765 1.029 -0.335
C -2.516 2.243 -1.328
H 1.513 -3.512 0.427
H 1.224 1.979 -0.056
H 2.895 -0.792 3.411
C 2.405 -0.949 2.461
H 0.959 0.891 -1.400
O -1.173 2.197 -1.019
C 1.305 -0.112 0.475
O -1.461 0.582 0.527
C -0.722 1.189 -0.189
H 0.660 -1.604 -0.928
C 1.154 -1.421 0.018
H -3.610 0.494 -0.800
H -3.972 1.149 -2.403
N -1.461 -0.774 -2.716
C 2.239 -2.232 1.977
C 1.621 -2.492 0.766
F 2.696 -3.263 2.705
C -3.174 0.921 -1.702

Frequencies (harmonic, cm-1): 21, 30, 45, 62, 78, 91, 155, 166, 218, 260, 298, 348, 367, 389, 420, 424, 482, 503, 519, 542, 557, 645, 674, 702, 743, 776, 822, 833, 850, 885, 925, 938, 961, 969, 983, 987, 1036, 1114, 1119, 1181, 1182, 1211, 1241, 1251, 1268, 1323, 1323, 1340, 1380, 1447, 1452, 1456, 1558, 1647, 1664, 1830, 1858, 2304, 3058, 3090, 3103, 3148, 3178, 3181, 3217, 3218
Zero-point energy: 448.9 kJ/mol
Entropy at 298.15 K (vibrations below 60 cm^-1 counted as 60): 509.8 J/(mol K)
Rotational constants (GHz): 1.353, 0.252, 0.229

### N#CCC(=O)OC(=O)Cc1cccs1, C9H7NO3S

21
N#CCC(=O)OC(=O)Cc1cccs1
H 2.379 2.914 -0.236
S 1.331 1.236 -1.659
C -1.778 0.659 1.119
C 1.060 -0.284 -0.897
C -1.484 0.482 2.535
H -1.122 1.423 0.700
H 2.444 1.205 1.761
H 0.405 -2.297 -0.996
C 2.047 0.991 0.781
C 0.372 -1.403 -1.616
C -1.083 -1.120 -1.940
H 1.400 -1.111 1.063
H 0.845 -1.637 -2.568
O -1.635 -1.412 -2.949
O -1.310 -1.691 0.764
C 1.493 -0.263 0.401
C 2.019 1.899 -0.238
C -1.573 -0.612 0.327
N -1.236 0.371 3.658
H -2.804 0.999 0.983
O -1.769 -0.349 -0.994

Frequencies (harmonic, cm-1): 17, 33, 61, 73, 90, 114, 139, 193, 280, 289, 319, 343, 397, 446, 486, 509, 556, 580, 598, 656, 720, 736, 742, 771, 802, 861, 873, 915, 927, 948, 967, 998, 1065, 1097, 1118, 1164, 1188, 1230, 1240, 1292, 1323, 1378, 1397, 1444, 1460, 1479, 1578, 1831, 1865, 2314, 3066, 3080, 3115, 3134, 3213, 3229, 3255
Zero-point energy: 382.8 kJ/mol
Entropy at 298.15 K (vibrations below 60 cm^-1 counted as 60): 485.9 J/(mol K)
Rotational constants (GHz): 0.745, 0.636, 0.406